**Computed conformers (gas phase, atoms numbered as in the SMILES, hydrogens last, ±0.1 kcal/mol)**

O=C(CO)c1ocnc1F:

conformer: shape | ΔE (kcal/mol)
- 1: O1-C2-C3-O4 0°; C2-C3-O4-H13 0°; O1-C2-C5-O6 0°; hydrogen bond O4-H···O1 2.02 Å | 0.00
- 2: O1-C2-C3-O4 0°; C2-C3-O4-H13 1°; O1-C2-C5-O6 180°; hydrogen bond O4-H···O1 2.02 Å | 0.46
- 3: O1-C2-C3-O4 126°; C2-C3-O4-H13 89°; O1-C2-C5-O6 -6° | 4.07
- 4: O1-C2-C3-O4 -110°; C2-C3-O4-H13 70°; O1-C2-C5-O6 4° | 4.36

CC(=O)Cc1cccc([N+](=O)[O-])c1:

- 1: C1-C2-C4-C5 -83°; C2-C4-C5-C6 -66°; C8-C9-N10-O11 180° | 0.00
- 2: C1-C2-C4-C5 -166°; C2-C4-C5-C6 -67°; C8-C9-N10-O11 178° | 0.36
- 3: C1-C2-C4-C5 180°; C2-C4-C5-C6 92°; C8-C9-N10-O11 -2° | 0.68